## Calculated conformers of ClC/C=C/c1cccc(-c2ccco2)c1 (isolated molecules, atoms numbered as in the SMILES, hydrogens last, ±0.004 eV)

conformer: shape | ΔE (eV)
1: Cl1-C2-C3-C4 -117°; C3-C4-C5-C6 170°; C8-C9-C10-C11 -3° | 0.000
2: Cl1-C2-C3-C4 -117°; C3-C4-C5-C6 -12°; C8-C9-C10-C11 -1° | 0.001
3: Cl1-C2-C3-C4 -118°; C3-C4-C5-C6 11°; C8-C9-C10-C11 1° | 0.003
4: Cl1-C2-C3-C4 -118°; C3-C4-C5-C6 164°; C8-C9-C10-C11 173° | 0.005